Tautomeric equilibria (computed, gas phase, 298.15 K, machine-learned potential, ±0.03 eV):

tautomer A: tautomer B, ΔH (A to B) (eV), ΔG (A to B) (eV), B at equilibrium (%)
CC(=O)C(C)NC(=O)c1ccccc1: CC(=O)C(C)N=C(O)c1ccccc1, 0.551, 0.591, <1
CC(=O)C(C)NC(=O)c1ccccc1: C=C(O)C(C)N=C(O)c1ccccc1, 1.105, 1.142, <1
CC(=O)C(C)NC(=O)c1ccccc1: C=C(O)C(C)NC(=O)c1ccccc1, 0.482, 0.536, <1
CC(=O)C(C)NC(=O)c1ccccc1: CC(O)=C(C)N=C(O)c1ccccc1, 0.888, 0.891, <1
CC(=O)C(CN)NC(=O)c1ccccc1: CC(O)=C(CN)N=C(O)c1ccccc1, 0.589, 0.633, <1
CC(=O)C(CN)NC(=O)c1ccccc1: C=C(O)C(CN)N=C(O)c1ccccc1, 0.933, 0.965, <1
CC(=O)C(CN)NC(=O)c1ccccc1: C=C(O)C(CN)NC(=O)c1ccccc1, 0.519, 0.562, <1
CC(=O)C(CN)NC(=O)c1ccccc1: CC(O)=C(CN)NC(=O)c1ccccc1, 0.421, 0.428, <1
CC(=O)C(CO)NC(=O)c1ccccc1: CC(O)=C(CO)N=C(O)c1ccccc1, 0.900, 0.912, <1
CC(=O)C(CO)NC(=O)c1ccccc1: C=C(O)C(CO)NC(=O)c1ccccc1, 0.503, 0.559, <1
CC(=O)C(CO)NC(=O)c1ccccc1: C=C(O)C(CO)N=C(O)c1ccccc1, 1.013, 1.033, <1
CC(=O)C(CO)NC(=O)c1ccccc1: CC(O)=C(CO)NC(=O)c1ccccc1, 0.360, 0.382, <1
CC(=O)C(F)NC(=O)c1ccccc1: C=C(O)C(F)NC(=O)c1ccccc1, 0.488, 0.547, <1
CC(=O)C(F)NC(=O)c1ccccc1: C=C(O)C(F)N=C(O)c1ccccc1, 0.971, 1.019, <1
CC(=O)C(F)NC(=O)c1ccccc1: CC(O)=C(F)N=C(O)c1ccccc1, 0.753, 0.788, <1
CC(=O)C(F)NC(=O)c1ccccc1: CC(O)=C(F)NC(=O)c1ccccc1, 0.475, 0.524, <1